**Computed conformers (gas phase, atoms numbered as in the SMILES, hydrogens last, from a machine-learned potential, ±0.4 kJ/mol)**

C=C[C@H](OC(=O)Cc1ccccc1)[C@H]1CO1

conformer	shape	relative energy (kJ/mol)
1	C1-C2-C3-O4 -2°; C2-C3-O4-C5 154°; C3-O4-C5-O6 -7°; O4-C5-C7-C8 -79°; C5-C7-C8-C9 94°	0.00
2	C1-C2-C3-O4 -3°; C2-C3-O4-C5 151°; C3-O4-C5-O6 -6°; O4-C5-C7-C8 -84°; C5-C7-C8-C9 -85°	0.04
3	C1-C2-C3-O4 -1°; C2-C3-O4-C5 148°; C3-O4-C5-O6 -11°; O4-C5-C7-C8 -58°; C5-C7-C8-C9 105°	0.30
4	C1-C2-C3-O4 -121°; C2-C3-O4-C5 156°; C3-O4-C5-O6 3°; O4-C5-C7-C8 83°; C5-C7-C8-C9 88°	3.39
5	C1-C2-C3-O4 -3°; C2-C3-O4-C5 151°; C3-O4-C5-O6 1°; O4-C5-C7-C8 -163°; C5-C7-C8-C9 -65°	4.22

C=C[C@H](OC(=O)Cc1ccccc1)[C@@H]1CO1

conformer	shape	relative energy (kJ/mol)
1	C1-C2-C3-O4 -118°; C2-C3-O4-C5 96°; C3-O4-C5-O6 -1°; O4-C5-C7-C8 -68°; C5-C7-C8-C9 97°	0.00
2	C1-C2-C3-O4 -118°; C2-C3-O4-C5 83°; C3-O4-C5-O6 4°; O4-C5-C7-C8 77°; C5-C7-C8-C9 -103°	1.35
3	C1-C2-C3-O4 -8°; C2-C3-O4-C5 144°; C3-O4-C5-O6 5°; O4-C5-C7-C8 64°; C5-C7-C8-C9 -106°	2.13
4	C1-C2-C3-O4 -3°; C2-C3-O4-C5 155°; C3-O4-C5-O6 -3°; O4-C5-C7-C8 -85°; C5-C7-C8-C9 -74°	2.16
5	C1-C2-C3-O4 -114°; C2-C3-O4-C5 90°; C3-O4-C5-O6 -2°; O4-C5-C7-C8 -81°; C5-C7-C8-C9 -90°	3.56

C=C[C@H](OC(=O)Cc1ccccc1)[S@](C)=O

conformer	shape	relative energy (kJ/mol)
1	C1-C2-C3-O4 -4°; C2-C3-O4-C5 156°; C3-O4-C5-O6 -9°; O4-C5-C7-C8 -63°; C5-C7-C8-C9 -67°	0.00
2	C1-C2-C3-O4 -129°; C2-C3-O4-C5 134°; C3-O4-C5-O6 -2°; O4-C5-C7-C8 -79°; C5-C7-C8-C9 85°	2.49
3	C1-C2-C3-O4 -162°; C2-C3-O4-C5 158°; C3-O4-C5-O6 -9°; O4-C5-C7-C8 -61°; C5-C7-C8-C9 -72°	3.04
4	C1-C2-C3-O4 -137°; C2-C3-O4-C5 145°; C3-O4-C5-O6 -11°; O4-C5-C7-C8 -31°; C5-C7-C8-C9 120°	9.19

C=C[C@H](OC(=O)Cc1ccccc1)[S@@](C)=O

conformer	shape	relative energy (kJ/mol)
1	C1-C2-C3-O4 0°; C2-C3-O4-C5 142°; C3-O4-C5-O6 -15°; O4-C5-C7-C8 -44°; C5-C7-C8-C9 109°	0.00
2	C1-C2-C3-O4 -4°; C2-C3-O4-C5 130°; C3-O4-C5-O6 -6°; O4-C5-C7-C8 -78°; C5-C7-C8-C9 -85°	1.44
3	C1-C2-C3-O4 -155°; C2-C3-O4-C5 147°; C3-O4-C5-O6 -16°; O4-C5-C7-C8 -44°; C5-C7-C8-C9 108°	2.05
4	C1-C2-C3-O4 -154°; C2-C3-O4-C5 146°; C3-O4-C5-O6 -15°; O4-C5-C7-C8 -39°; C5-C7-C8-C9 -67°	2.26
5	C1-C2-C3-O4 -146°; C2-C3-O4-C5 129°; C3-O4-C5-O6 -4°; O4-C5-C7-C8 -78°; C5-C7-C8-C9 -82°	4.17